**Vibrations (calculated, gas phase, harmonic)**

**C=CCCC(=O)OC(=O)CC(C)=O, C9H12O4**

Harmonic vibrations (cm^-1): 29, 44, 62, 67, 82, 96, 116, 148, 169, 205, 274, 308, 322, 362, 406, 445, 471, 535, 558, 565, 651, 662, 700, 813, 843, 862, 893, 920, 937, 964, 990, 997, 1018, 1052, 1066, 1130, 1155, 1187, 1200, 1244, 1253, 1266, 1327, 1357, 1361, 1400, 1406, 1439, 1457, 1462, 1470, 1483, 1485, 1698, 1776, 1815, 1843, 3042, 3044, 3055, 3073, 3097, 3108, 3115, 3131, 3140, 3149, 3167, 3235
Zero-point energy: 521.6 kJ/mol
Entropy at 298.15 K (vibrations below 60 cm^-1 counted as 60): 504.2 J/(mol K)
Rotational constants (GHz): 1.155, 0.655, 0.489

**O=Cc1cc(Br)[nH]n1, C4H3BrN2O**

Harmonic vibrations (cm^-1): 119, 133, 169, 278, 331, 354, 529, 546, 650, 694, 769, 832, 985, 1000, 1015, 1120, 1195, 1271, 1368, 1424, 1469, 1496, 1558, 1757, 2978, 3292, 3664
Zero-point energy: 185.4 kJ/mol
Entropy at 298.15 K (vibrations below 60 cm^-1 counted as 60): 360.5 J/(mol K)
Rotational constants (GHz): 4.952, 0.623, 0.553

**CO[C@H](CC(=O)O)OC(C)=O, C6H10O5**

Harmonic vibrations (cm^-1): 40, 49, 62, 79, 95, 135, 155, 199, 226, 283, 322, 363, 409, 516, 551, 574, 611, 636, 661, 671, 851, 903, 955, 1022, 1024, 1050, 1071, 1114, 1165, 1176, 1186, 1225, 1259, 1277, 1308, 1389, 1398, 1418, 1452, 1459, 1480, 1487, 1490, 1499, 1515, 1811, 1820, 3034, 3066, 3079, 3090, 3106, 3132, 3142, 3156, 3183, 3770
Zero-point energy: 437.8 kJ/mol
Entropy at 298.15 K (vibrations below 60 cm^-1 counted as 60): 465.3 J/(mol K)
Rotational constants (GHz): 1.409, 0.832, 0.600

**Fc1cc2cc(OC[C@H]3CCC[C@H](S)C3)ccc2cn1, C16H18FNOS**

Harmonic vibrations (cm^-1): 21, 31, 41, 87, 100, 118, 138, 167, 172, 202, 228, 247, 292, 308, 314, 318, 352, 412, 431, 441, 456, 473, 475, 504, 515, 555, 620, 635, 647, 694, 697, 721, 778, 796, 811, 828, 833, 842, 848, 873, 879, 890, 907, 934, 951, 975, 983, 989, 996, 1001, 1057, 1067, 1090, 1123, 1133, 1141, 1146, 1171, 1176, 1217, 1223, 1240, 1259, 1271, 1290, 1300, 1304, 1307, 1322, 1338, 1343, 1358, 1381, 1382, 1392, 1396, 1412, 1429, 1443, 1463, 1483, 1488, 1492, 1496, 1505, 1518, 1542, 1623, 1645, 1678, 2704, 2995, 2997, 3004, 3024, 3040, 3041, 3054, 3070, 3076, 3083, 3088, 3090, 3160, 3183, 3209, 3213, 3214
Zero-point energy: 816.0 kJ/mol
Entropy at 298.15 K (vibrations below 60 cm^-1 counted as 60): 561.0 J/(mol K)
Rotational constants (GHz): 0.912, 0.103, 0.095

**Cc1nc(N(C)[C@H]2C[C@H](Cl)[C@H](NN)CS2)c2cncc(N)c2n1, C14H20ClN7S**

Harmonic vibrations (cm^-1): 24, 32, 35, 64, 92, 99, 111, 121, 143, 167, 173, 189, 202, 221, 229, 231, 237, 266, 277, 314, 316, 325, 344, 365, 380, 389, 413, 428, 459, 479, 503, 540, 546, 576, 587, 597, 600, 617, 662, 670, 702, 726, 746, 756, 778, 805, 828, 853, 879, 890, 907, 934, 940, 960, 979, 1004, 1012, 1036, 1055, 1066, 1091, 1103, 1106, 1137, 1148, 1163, 1166, 1176, 1204, 1216, 1238, 1266, 1268, 1271, 1288, 1295, 1317, 1326, 1332, 1344, 1361, 1374, 1379, 1388, 1398, 1416, 1429, 1445, 1467, 1472, 1474, 1476, 1484, 1487, 1491, 1519, 1521, 1547, 1598, 1604, 1638, 1650, 1674, 3041, 3045, 3048, 3052, 3054, 3092, 3120, 3121, 3121, 3128, 3136, 3162, 3164, 3164, 3188, 3460, 3474, 3559, 3582, 3681
Zero-point energy: 921.2 kJ/mol
Entropy at 298.15 K (vibrations below 60 cm^-1 counted as 60): 640.5 J/(mol K)
Rotational constants (GHz): 0.403, 0.139, 0.114